Reaction thermochemistry (computed, isolated molecules, 298.15 K, ±2 to 5 kJ/mol):

reaction	type	ΔH (kJ/mol)	Gibbs energy of reaction (kJ/mol)	log10 K
N#CC(COc1ccccc1)C(=O)O + CN → CNC(=O)C(C#N)COc1ccccc1 + O	condensation of the acid with methylamine	-48	-43	7.6
CC#CCC(=NC)C(=O)O + [H][H] → CC#CCC(NC)C(=O)O	hydrogenation of the C=N bond	-93	-56	9.7
CC=CC(=O)CC + [H][H] → CCCC(=O)CC	hydrogenation of the C=C bond	-112	-76	13.3
CN(C)c1cccc(NC[N+](=O)[O-])c1 + ClCl → CN(C)c1cccc(NC[N+](=O)[O-])c1Cl + Cl	chlorination of the aromatic ring	-114	-108	19.0
FC1Cc2nnoc2C1 + ClCl → FC1Cc2nnoc2C1Cl + Cl	chlorination of a saturated carbon	-108	-106	18.5
CCC1CC(C)OC1=O + ClCl → CC1CC(C(C)Cl)C(=O)O1 + Cl	chlorination of a saturated carbon	-128	-125	22.0
CCc1cccc(C=CP(C)C)c1 + Cl → CCc1cccc(C(Cl)CP(C)C)c1	addition of hydrogen chloride to the C=C bond	-54	-5	0.8
C1CC2CCSCNC2CCO1 + ClCl → ClC12CCOCCC1CCSCN2 + Cl	chlorination of a saturated carbon	-145	-139	24.3
C=Cc1ccc2c(C(=O)O)c[nH]c2c1 + C=CC=C → O=C(O)c1c[nH]c2cc(C3CC=CCC3)ccc12	Diels-Alder reaction with 1,3-butadiene	-155	-92	16.2
C#CN1CC(S)CC1=O + ClCl → C#CN1CC(S)C(Cl)C1=O + Cl	chlorination of a saturated carbon	-108	-106	18.6
N#CC1CC(S)CCC1Cl → N#CC1=CCCC(S)C1 + Cl	loss of hydrogen chloride	53	5	-0.9
OB(O)c1nsnc1C=Cc1nccc2cnc3sncc3c12 + O[N+](=O)[O-] → O=[N+]([O-])c1nsc2ncc3ccnc(C=Cc4nsnc4B(O)O)c3c12 + O	nitration of the aromatic ring with nitric acid	-92	-87	15.2